A distorted molecule: calculated positions (Å), relaxed positions (Å), forces (eV/Å, ±0.009) and work on the way back, half of force times distance (eV); atoms in the order of the SMILES, hydrogens last

O=C[C@@H]1C(=O)OC[C@H]1[C@H]1CO1

| atom | x (Å) | y (Å) | z (Å) | x0 (Å) | y0 (Å) | z0 (Å) | Fx (eV/Å) | Fy (eV/Å) | Fz (eV/Å) | work (eV) |
| --- | --- | --- | --- | --- | --- | --- | --- | --- | --- | --- |
| O1 | -1.194 | 2.617 | -0.459 | -1.194 | 2.617 | -0.459 | 0.016 | 0.026 | -0.051 | 0.000 |
| C2 | -1.449 | 1.934 | 0.501 | -1.449 | 1.934 | 0.501 | -0.035 | -0.016 | 0.070 | 0.000 |
| C3 | -0.814 | 0.586 | 0.733 | -0.814 | 0.586 | 0.733 | -0.021 | -0.009 | -0.023 | 0.000 |
| C4 | -0.263 | 0.462 | 2.144 | -0.263 | 0.462 | 2.144 | 0.029 | 0.010 | 0.073 | 0.000 |
| O5 | -0.752 | 0.874 | 3.154 | -0.752 | 0.874 | 3.154 | 0.011 | -0.014 | -0.051 | 0.000 |
| O6 | 0.916 | -0.193 | 2.104 | 0.916 | -0.193 | 2.104 | -0.055 | 0.046 | 0.004 | 0.000 |
| C7 | 1.211 | -0.626 | 0.764 | 1.211 | -0.626 | 0.764 | 0.002 | -0.034 | 0.013 | 0.000 |
| C8 | 0.372 | 0.254 | -0.159 | 0.372 | 0.254 | -0.159 | 0.028 | 0.018 | 0.026 | 0.000 |
| C9 | -0.030 | -0.382 | -1.459 | -0.030 | -0.382 | -1.459 | 0.221 | 0.055 | 0.107 | 0.000 |
| C10 | 0.664 | -1.532 | -2.033 | 0.664 | -1.532 | -2.033 | 2.749 | -1.568 | 2.210 | 0.000 |
| O11 | -0.591 | -1.693 | -1.362 | -0.591 | -1.693 | -1.362 | 0.357 | -0.145 | -0.184 | 0.000 |
| H12 | -2.164 | 2.259 | 1.272 | -2.164 | 2.259 | 1.272 | 0.012 | -0.007 | -0.010 | 0.000 |
| H13 | -1.601 | -0.173 | 0.642 | -1.601 | -0.173 | 0.642 | -0.002 | -0.002 | 0.002 | 0.000 |
| H14 | 2.280 | -0.513 | 0.618 | 2.280 | -0.513 | 0.618 | 0.003 | -0.006 | 0.000 | 0.000 |
| H15 | 0.929 | -1.675 | 0.675 | 0.929 | -1.675 | 0.675 | 0.003 | 0.008 | -0.004 | 0.000 |
| H16 | 0.905 | 1.181 | -0.383 | 0.905 | 1.181 | -0.383 | -0.004 | -0.006 | -0.007 | 0.000 |
| H17 | -0.566 | 0.276 | -2.133 | -0.566 | 0.276 | -2.133 | 0.008 | 0.015 | -0.011 | 0.000 |
| H18 | 1.767 | -2.089 | -1.361 | 1.513 | -1.960 | -1.516 | -3.550 | 1.815 | -2.273 | 0.744 |
| H19 | 0.633 | -1.694 | -3.102 | 0.633 | -1.694 | -3.102 | 0.230 | -0.187 | 0.109 | 0.000 |

Sum of the work: 0.744 eV. Energy above the relaxed shape: 1.007 eV